Computed conformers (isolated molecules, atoms numbered as in the SMILES, hydrogens last, machine-learned potential, ±0.4 kJ/mol)

**CC(=O)N/C=C/C=C/C=C\c1ccc(F)cc1**

conformer: shape | relative energy (kJ/mol)
1: C1-C2-N4-C5 -178°; C2-N4-C5-C6 179°; C5-C6-C7-C8 179°; C7-C8-C9-C10 -177°; C9-C10-C11-C12 -142° | 0.0
2: C1-C2-N4-C5 0°; C2-N4-C5-C6 178°; C5-C6-C7-C8 180°; C7-C8-C9-C10 -177°; C9-C10-C11-C12 -142° | 5.7
3: C1-C2-N4-C5 178°; C2-N4-C5-C6 2°; C5-C6-C7-C8 -179°; C7-C8-C9-C10 177°; C9-C10-C11-C12 -39° | 7.9
4: C1-C2-N4-C5 177°; C2-N4-C5-C6 4°; C5-C6-C7-C8 -179°; C7-C8-C9-C10 177°; C9-C10-C11-C12 -39° | 8.1
5: C1-C2-N4-C5 178°; C2-N4-C5-C6 -178°; C5-C6-C7-C8 22°; C7-C8-C9-C10 -176°; C9-C10-C11-C12 -143° | 13.8

**CC(=O)N/C=C/C=C\C=C/c1ccc(F)cc1**

1: C1-C2-N4-C5 180°; C2-N4-C5-C6 -180°; C5-C6-C7-C8 -178°; C7-C8-C9-C10 -174°; C9-C10-C11-C12 -144° | 0.0
2: C1-C2-N4-C5 0°; C2-N4-C5-C6 -179°; C5-C6-C7-C8 -178°; C7-C8-C9-C10 -174°; C9-C10-C11-C12 -143° | 5.2
3: C1-C2-N4-C5 -179°; C2-N4-C5-C6 0°; C5-C6-C7-C8 179°; C7-C8-C9-C10 175°; C9-C10-C11-C12 143° | 6.4
4: C1-C2-N4-C5 -178°; C2-N4-C5-C6 0°; C5-C6-C7-C8 179°; C7-C8-C9-C10 174°; C9-C10-C11-C12 143° | 6.7
5: C1-C2-N4-C5 180°; C2-N4-C5-C6 1°; C5-C6-C7-C8 -169°; C7-C8-C9-C10 48°; C9-C10-C11-C12 39° | 15.9

**CC(=O)N/C=C/C=C\C=C\c1ccc(F)cc1**

1: C1-C2-N4-C5 -178°; C2-N4-C5-C6 179°; C5-C6-C7-C8 179°; C7-C8-C9-C10 180°; C9-C10-C11-C12 170° | 0.0
2: C1-C2-N4-C5 -178°; C2-N4-C5-C6 -1°; C5-C6-C7-C8 -180°; C7-C8-C9-C10 -180°; C9-C10-C11-C12 0° | 4.9
3: C1-C2-N4-C5 177°; C2-N4-C5-C6 2°; C5-C6-C7-C8 -179°; C7-C8-C9-C10 178°; C9-C10-C11-C12 176° | 5.1
4: C1-C2-N4-C5 0°; C2-N4-C5-C6 180°; C5-C6-C7-C8 180°; C7-C8-C9-C10 -179°; C9-C10-C11-C12 -179° | 5.2

**CC(=O)N/C=C/C=C/C=C\c1ccccc1**

1: C1-C2-N4-C5 179°; C2-N4-C5-C6 -180°; C5-C6-C7-C8 -180°; C7-C8-C9-C10 177°; C9-C10-C11-C12 -41° | 0.0
2: C1-C2-N4-C5 0°; C2-N4-C5-C6 -178°; C5-C6-C7-C8 -179°; C7-C8-C9-C10 177°; C9-C10-C11-C12 -41° | 5.5
3: C1-C2-N4-C5 -178°; C2-N4-C5-C6 -2°; C5-C6-C7-C8 179°; C7-C8-C9-C10 -177°; C9-C10-C11-C12 -142° | 8.1
4: C1-C2-N4-C5 180°; C2-N4-C5-C6 -175°; C5-C6-C7-C8 27°; C7-C8-C9-C10 175°; C9-C10-C11-C12 -40° | 12.7
5: C1-C2-N4-C5 179°; C2-N4-C5-C6 -179°; C5-C6-C7-C8 -179°; C7-C8-C9-C10 -34°; C9-C10-C11-C12 -44° | 17.1

**CC(=O)N/C=C/C=C\C=C/c1ccccc1**

1: C1-C2-N4-C5 -180°; C2-N4-C5-C6 179°; C5-C6-C7-C8 179°; C7-C8-C9-C10 174°; C9-C10-C11-C12 143° | 0.0
2: C1-C2-N4-C5 -177°; C2-N4-C5-C6 0°; C5-C6-C7-C8 179°; C7-C8-C9-C10 174°; C9-C10-C11-C12 143° | 6.9
3: C1-C2-N4-C5 -174°; C2-N4-C5-C6 180°; C5-C6-C7-C8 171°; C7-C8-C9-C10 -44°; C9-C10-C11-C12 147° | 7.7
4: C1-C2-N4-C5 -176°; C2-N4-C5-C6 179°; C5-C6-C7-C8 171°; C7-C8-C9-C10 -46°; C9-C10-C11-C12 -30° | 7.7

**CC(=O)N/C=C/C=C\C=C\c1ccccc1**

1: C1-C2-N4-C5 -178°; C2-N4-C5-C6 -180°; C5-C6-C7-C8 -179°; C7-C8-C9-C10 -179°; C9-C10-C11-C12 4° | 0.0
2: C1-C2-N4-C5 0°; C2-N4-C5-C6 179°; C5-C6-C7-C8 180°; C7-C8-C9-C10 -180°; C9-C10-C11-C12 -176° | 5.1
3: C1-C2-N4-C5 178°; C2-N4-C5-C6 1°; C5-C6-C7-C8 -178°; C7-C8-C9-C10 179°; C9-C10-C11-C12 -179° | 5.8
4: C1-C2-N4-C5 -180°; C2-N4-C5-C6 -179°; C5-C6-C7-C8 177°; C7-C8-C9-C10 -39°; C9-C10-C11-C12 -15° | 12.9